Conformers, computed (isolated molecules, atoms numbered as in the SMILES, hydrogens last, from a machine-learned potential, ±0.1 kcal/mol):

CC[C@@](C)([C@@H](F)/C(CO)=N\c1cccnc1)n1nnnc1N

{"conformer": "1", "shape": "C1-C2-C3-C4 57°; C2-C3-C5-F6 178°; C3-C5-C7-C8 -89°; C5-C7-C8-O9 173°; C7-C8-O9-H34 9°; hydrogen bond O9-H···N10 1.99 Å", "energy_above_the_lowest_kcal_per_mol": 0.00}
{"conformer": "2", "shape": "C1-C2-C3-C4 58°; C2-C3-C5-F6 178°; C3-C5-C7-C8 101°; C5-C7-C8-O9 -170°; C7-C8-O9-H34 -14°; hydrogen bond O9-H···N10 2.01 Å", "energy_above_the_lowest_kcal_per_mol": 1.47}
{"conformer": "3", "shape": "C1-C2-C3-C4 55°; C2-C3-C5-F6 -54°; C3-C5-C7-C8 -68°; C5-C7-C8-O9 -159°; C7-C8-O9-H34 -24°; hydrogen bond O9-H···N10 2.05 Å", "energy_above_the_lowest_kcal_per_mol": 1.58}
{"conformer": "4", "shape": "C1-C2-C3-C4 -45°; C2-C3-C5-F6 -170°; C3-C5-C7-C8 -81°; C5-C7-C8-O9 180°; C7-C8-O9-H34 5°; hydrogen bond O9-H···N10 1.99 Å", "energy_above_the_lowest_kcal_per_mol": 2.69}
{"conformer": "5", "shape": "C1-C2-C3-C4 61°; C2-C3-C5-F6 -56°; C3-C5-C7-C8 95°; C5-C7-C8-O9 79°; C7-C8-O9-H34 68°", "energy_above_the_lowest_kcal_per_mol": 5.40}

CC[C@@](C)([C@H](F)/C(CO)=N/c1cccnc1)n1nnnc1N

{"conformer": "1", "shape": "C1-C2-C3-C4 54°; C2-C3-C5-F6 -173°; C3-C5-C7-C8 84°; C5-C7-C8-O9 134°; C7-C8-O9-H34 77°", "energy_above_the_lowest_kcal_per_mol": 0.00}
{"conformer": "2", "shape": "C1-C2-C3-C4 66°; C2-C3-C5-F6 55°; C3-C5-C7-C8 79°; C5-C7-C8-O9 -113°; C7-C8-O9-H34 -73°", "energy_above_the_lowest_kcal_per_mol": 1.15}
{"conformer": "3", "shape": "C1-C2-C3-C4 -178°; C2-C3-C5-F6 -53°; C3-C5-C7-C8 87°; C5-C7-C8-O9 124°; C7-C8-O9-H34 74°; hydrogen bond N22-H···N10 2.05 Å", "energy_above_the_lowest_kcal_per_mol": 2.08}
{"conformer": "4", "shape": "C1-C2-C3-C4 -63°; C2-C3-C5-F6 -100°; C3-C5-C7-C8 86°; C5-C7-C8-O9 -45°; C7-C8-O9-H34 -64°; hydrogen bond O9-H···N18 2.19 Å; hydrogen bond N22-H···N10 2.23 Å", "energy_above_the_lowest_kcal_per_mol": 2.17}
{"conformer": "5", "shape": "C1-C2-C3-C4 62°; C2-C3-C5-F6 -68°; C3-C5-C7-C8 -114°; C5-C7-C8-O9 41°; C7-C8-O9-H34 87°", "energy_above_the_lowest_kcal_per_mol": 2.33}

CCOc1ccc(S(=O)(=O)c2ccccc2)cc1Br

{"conformer": "1", "shape": "C1-C2-O3-C4 179°; C2-O3-C4-C5 0°; C6-C7-S8-O9 20°; C7-S8-C11-C12 89°", "energy_above_the_lowest_kcal_per_mol": 0.00}
{"conformer": "2", "shape": "C1-C2-O3-C4 178°; C2-O3-C4-C5 3°; C6-C7-S8-O9 159°; C7-S8-C11-C12 93°", "energy_above_the_lowest_kcal_per_mol": 0.05}
{"conformer": "3", "shape": "C1-C2-O3-C4 178°; C2-O3-C4-C5 2°; C6-C7-S8-O9 -146°; C7-S8-C11-C12 -84°", "energy_above_the_lowest_kcal_per_mol": 0.05}
{"conformer": "4", "shape": "C1-C2-O3-C4 -79°; C2-O3-C4-C5 -4°; C6-C7-S8-O9 18°; C7-S8-C11-C12 -93°", "energy_above_the_lowest_kcal_per_mol": 1.19}
{"conformer": "5", "shape": "C1-C2-O3-C4 -78°; C2-O3-C4-C5 -4°; C6-C7-S8-O9 -157°; C7-S8-C11-C12 86°", "energy_above_the_lowest_kcal_per_mol": 1.22}